Distorted molecules, calculated positions (bohr) and forces (hartree/bohr, ±0.00018). Atoms in the order of the SMILES, hydrogens last

N#CCB(O)O

Energy above the relaxed shape: 0.0049 hartree

10
positions, forces
N -3.419 -3.341 -2.021 0.0055 0.0040 0.0015
C -1.445 -2.571 -1.458 -0.0054 -0.0075 -0.0027
C 0.931 -1.486 -0.640 -0.0165 0.0031 0.0505
B 0.473 1.260 0.655 -0.0087 -0.0262 -0.0118
O 2.522 2.451 1.544 0.0042 0.0082 0.0018
O -1.861 2.265 0.880 0.0232 0.0259 0.0151
H 1.825 -2.705 0.848 -0.0080 0.0082 -0.0151
H 2.198 -1.293 -2.122 0.0244 0.0009 -0.0297
H 2.044 4.078 2.182 0.0031 0.0028 0.0032
H -3.222 1.353 0.244 -0.0219 -0.0193 -0.0127

Bond to hydrogen, length, relaxed length, force on H away from its neighbour:
C3–H7 2.121 2.061 -0.0187
C3–H8 1.959 2.060 0.0383
O5–H9 1.812 1.815 0.0028
O6–H10 1.757 1.815 0.0316

C[C@@](N)(C#N)c1ccncc1

Energy above the relaxed shape: 0.2034 hartree

20
positions, forces
C -2.538 -0.895 -3.087 0.1989 0.0379 -0.0247
C -0.685 -2.078 -0.672 -0.1561 0.2194 0.0187
N -2.819 -2.764 0.814 -0.0414 -0.0191 0.0432
C 0.483 -4.028 -1.342 0.2406 -0.2135 -0.1100
N 2.235 -5.397 -2.084 -0.1000 0.0615 0.0399
C 0.622 0.344 0.654 -0.0661 -0.0372 -0.0228
C -0.993 2.131 1.805 0.0244 -0.0089 -0.0022
C 0.206 4.240 2.555 0.0674 0.0467 0.0511
N 2.873 4.668 2.455 -0.0492 0.0064 -0.0180
C 4.198 3.077 1.040 -0.0629 0.0067 0.0336
C 3.030 0.911 0.240 0.0739 -0.0959 -0.0696
H -0.791 -0.099 -4.640 -0.0585 -0.0212 0.0392
H -3.702 0.527 -2.654 -0.0431 0.0465 0.0268
H -3.099 -2.528 -3.705 -0.0495 -0.0840 -0.0448
H -1.932 -3.058 2.428 -0.0118 -0.0173 0.0367
H -3.929 -4.356 0.338 0.0292 0.0254 0.0003
H -2.857 1.944 2.463 -0.0236 -0.0126 -0.0067
H -0.602 5.681 3.859 -0.0035 -0.0140 -0.0188
H 6.010 3.613 0.802 0.0612 0.0053 -0.0115
H 4.199 -1.000 -1.005 -0.0297 0.0679 0.0396

Bond to hydrogen, length, relaxed length, force on H away from its neighbour:
C1–H12 2.469 2.055 -0.0729
C1–H13 1.888 2.056 0.0677
C1–H14 1.834 2.058 0.1050
N3–H15 1.865 1.915 0.0289
N3–H16 1.998 1.913 -0.0365
C7–H17 1.986 2.041 0.0211
C8–H18 2.105 2.045 -0.0199
C10–H19 1.905 2.045 0.0612
C11–H20 2.563 2.044 -0.0834

CC(=O)CCO/C=C\c1ccc([N+](=O)[O-])cc1

Energy above the relaxed shape: 0.0430 hartree

30
positions, forces
C -6.937 -5.150 -0.804 -0.0122 0.0021 0.0101
C -5.232 -3.877 -2.686 -0.2331 0.1686 0.1758
O -3.839 -4.887 -3.733 0.2554 -0.1847 -0.1916
C -5.615 -1.060 -3.049 -0.0081 0.0140 0.0043
C -3.412 0.210 -4.352 -0.0021 -0.0012 0.0012
O -1.334 0.421 -2.647 0.0013 -0.0006 -0.0001
C 0.672 -1.101 -3.082 -0.0004 0.0008 0.0009
C 2.807 -1.036 -1.715 0.0001 0.0001 -0.0001
C 3.459 0.583 0.417 0.0000 0.0000 0.0000
C 5.863 0.302 1.503 0.0003 -0.0001 -0.0002
C 6.636 1.768 3.527 -0.0006 -0.0001 -0.0004
C 4.967 3.545 4.487 -0.0001 0.0001 0.0000
N 5.754 5.109 6.628 0.0000 0.0003 0.0001
O 4.234 6.642 7.459 0.0000 -0.0002 -0.0001
O 7.887 4.796 7.463 0.0000 -0.0002 -0.0001
C 2.574 3.884 3.474 0.0004 -0.0004 -0.0002
C 1.827 2.405 1.444 0.0003 0.0002 0.0003
H -8.882 -4.519 -1.050 -0.0009 -0.0009 0.0013
H -6.354 -4.605 1.095 -0.0005 -0.0003 0.0006
H -6.813 -7.188 -1.001 0.0004 0.0003 -0.0003
H -5.985 -0.159 -1.232 -0.0003 0.0014 -0.0005
H -7.329 -0.823 -4.179 -0.0004 0.0009 -0.0002
H -3.912 2.125 -4.906 0.0002 0.0000 -0.0006
H -2.848 -0.851 -6.024 0.0004 0.0001 -0.0004
H 0.450 -2.440 -4.611 0.0001 -0.0002 -0.0004
H 4.233 -2.378 -2.298 0.0001 -0.0002 0.0000
H 7.145 -1.091 0.730 -0.0001 0.0000 0.0001
H 8.483 1.559 4.360 0.0003 0.0000 0.0002
H 1.336 5.289 4.275 -0.0003 0.0003 0.0002
H -0.026 2.662 0.645 -0.0004 0.0000 -0.0001

Bond to hydrogen, length, relaxed length, force on H away from its neighbour:
C1–H18 2.060 2.060 0.0004
C1–H19 2.060 2.060 0.0003
C1–H20 2.051 2.051 -0.0002
C4–H21 2.062 2.062 0.0002
C4–H22 2.067 2.067 0.0005
C5–H23 2.055 2.055 0.0001
C5–H24 2.059 2.059 0.0004
C7–H25 2.045 2.045 0.0004
C8–H26 2.043 2.043 0.0002
C10–H27 2.045 2.045 -0.0001
C11–H28 2.037 2.037 0.0004
C16–H29 2.037 2.037 0.0005
C17–H30 2.034 2.034 0.0004

O=C[C@@H](O)C(=O)COC(F)(F)F

Energy above the relaxed shape: 0.1695 hartree

17
positions, forces
O 2.642 -3.260 5.357 0.0016 -0.0270 -0.0842
C 2.404 -3.660 2.993 0.0042 0.0557 0.0403
C -0.083 -2.588 1.751 0.1007 0.0552 0.0476
O -1.583 -1.512 3.540 0.0213 0.0059 0.0418
C 0.718 -1.152 -0.682 -0.2323 0.1704 0.3436
O 1.842 -1.637 -2.243 0.2083 -0.1081 -0.2944
C -0.352 1.766 -0.090 0.2159 -0.0344 -0.0288
O 0.357 3.267 -2.092 0.0037 0.0402 -0.0705
C -1.298 3.593 -4.131 -0.0422 -0.0240 0.0956
F -2.216 1.229 -4.817 0.0074 0.0441 -0.0008
F -0.334 4.834 -5.902 0.0241 0.0035 -0.0324
F -3.390 5.126 -3.300 0.0294 -0.0398 -0.0145
H 3.907 -4.201 1.478 -0.0171 -0.0038 0.0369
H -0.642 -4.130 1.071 -0.0712 -0.1356 -0.0572
H -0.518 -1.751 5.209 -0.0282 0.0081 -0.0446
H -2.009 1.929 0.158 -0.2352 0.0040 0.0318
H 0.417 2.665 1.641 0.0099 -0.0146 -0.0102

Bond to hydrogen, length, relaxed length, force on H away from its neighbour:
C2–H13 2.202 2.073 -0.0361
C3–H14 1.776 2.072 0.1621
O4–H15 1.994 1.830 -0.0534
C7–H16 1.683 2.059 0.2366
C7–H17 2.097 2.057 -0.0111